Relaxed molecules, computed positions (bohr). Atoms in no particular order

atom x y z
C1 -1.734 0.277 -5.470
C2 -1.967 -1.559 -1.309
H3 1.087 1.493 5.634
F4 5.550 -3.750 1.270
C5 1.101 1.154 3.598
H6 2.136 2.697 2.708
C7 4.480 -1.443 1.619
C8 -1.530 2.929 -1.774
C9 -1.751 0.822 -0.204
H10 5.391 0.073 0.619
H11 -2.642 -0.440 3.530
C12 -1.635 1.110 2.619
H13 -2.134 -3.206 -0.106
H14 -1.372 4.792 -0.942
H15 -2.130 -3.694 -4.749
H16 -2.557 2.864 3.185
C17 -1.521 2.664 -4.388
H18 -1.729 0.067 -7.501
O19 1.412 -3.306 4.254
H20 -1.357 4.317 -5.577
C21 2.457 -1.254 3.096
H22 2.404 -4.766 3.814
C23 -1.961 -1.833 -3.923

Bonds of each atom but hydrogen, with their lengths:
C1: C17 2.629, H18 2.042, C23 2.626
C2: C9 2.634, H13 2.046, C23 2.628
F4: C7 2.567
C5: H3 2.064, H6 2.060, C12 2.906, C21 2.809
C7: F4 2.567, H10 2.032, C21 2.512
C8: C9 2.637, H14 2.046, C17 2.627
C9: C2 2.634, C8 2.637, C12 2.840
C12: C5 2.906, C9 2.840, H11 2.061, H16 2.061
C17: C1 2.629, C8 2.627, H20 2.043
O19: C21 2.578, H22 1.819
C21: C5 2.809, C7 2.512, O19 2.578
C23: C1 2.626, C2 2.628, H15 2.043

Double bond: C7=C21
Aromatic bonds: C1:C17, C1:C23, C2:C9, C2:C23, C8:C9, C8:C17

SMILES: O/C(=C\F)CCc1ccccc1

Atoms in the order of the SMILES: O19, C21, C7, F4, C5, C12, C9, C8, C17, C1, C23, C2

atom x y z
H1 2.338 0.246 3.619
C2 -4.105 0.063 -2.542
C3 -0.143 1.271 0.603
O4 4.400 -2.166 -1.448
C5 -4.128 2.361 -1.292
N6 -2.226 -1.607 -2.286
H7 2.713 -7.096 -2.438
C8 1.196 -5.715 -2.591
C9 1.895 4.176 3.688
C10 -2.125 2.963 0.297
C11 -0.335 -0.987 -0.765
H12 -5.682 3.658 -1.552
H13 -2.082 4.738 1.306
H14 -0.592 -6.506 -1.981
S15 2.119 -3.295 -0.507
H16 1.596 7.846 5.873
H17 1.070 -4.968 -4.496
C18 1.723 6.131 4.841
O19 2.076 -4.267 2.025
H20 3.814 1.830 1.140
H21 -5.628 -0.482 -3.789
C22 2.103 1.808 2.291

Bonds of each atom but hydrogen, with their lengths:
C2: C5 2.616, N6 2.527, H21 2.042
C3: C10 2.624, C11 2.647, C22 2.860
O4: S15 2.714
C5: C2 2.616, C10 2.627, H12 2.041
N6: C2 2.527, C11 2.505
C8: H7 2.057, H14 2.048, S15 3.324, H17 2.050
C9: C18 2.276, C22 2.757
C10: C3 2.624, C5 2.627, H13 2.042
C11: C3 2.647, N6 2.505, S15 3.379
S15: O4 2.714, C8 3.324, C11 3.379, O19 2.713
C18: C9 2.276, H16 2.006
O19: S15 2.713
C22: H1 2.064, C3 2.860, C9 2.757, H20 2.062

Double bonds: O4=S15, S15=O19
Triple bond: C9#C18
Aromatic bonds: C2:C5, C2:N6, C3:C10, C3:C11, C5:C10, N6:C11

SMILES: C#CCc1cccnc1S(C)(=O)=O

Atoms in the order of the SMILES: C18, C9, C22, C3, C10, C5, C2, N6, C11, S15, C8, O4, O19

atom x y z
C1 2.199 -3.935 -1.672
O2 -0.789 4.283 1.027
H3 3.306 -5.574 -2.191
C4 0.787 -4.263 0.758
F5 0.313 5.392 4.788
C6 -1.175 3.867 3.509
C7 0.912 0.515 -2.869
F8 -0.664 1.487 4.183
H9 -4.014 2.248 0.166
H10 -2.362 3.808 -2.375
F11 2.183 -5.790 2.279
O12 -0.936 0.432 -1.078
H13 0.378 -2.535 1.777
F14 -3.564 4.312 4.184
C15 -2.195 2.738 -0.639
H16 3.415 -1.950 -4.859
O17 1.375 2.361 -4.100
C18 2.252 -1.914 -3.183
F19 -1.425 -5.486 0.296

Bonds of each atom but hydrogen, with their lengths:
C1: H3 2.045, C4 2.830, C18 2.524
O2: C6 2.546, C15 2.672
C4: C1 2.830, F11 2.568, H13 2.047, F19 2.569
F5: C6 2.485
C6: O2 2.546, F5 2.485, F8 2.526, F14 2.522
C7: O12 2.575, O17 2.267, C18 2.792
F8: C6 2.526
F11: C4 2.568
O12: C7 2.575, C15 2.664
F14: C6 2.522
C15: O2 2.672, H9 2.049, H10 2.046, O12 2.664
O17: C7 2.267
C18: C1 2.524, C7 2.792, H16 2.040
F19: C4 2.569

Double bonds: C1=C18, C7=O17

SMILES: O=C(/C=C\C(F)F)OCOC(F)(F)F

Atoms in the order of the SMILES: O17, C7, C18, C1, C4, F11, F19, O12, C15, O2, C6, F8, F14, F5

atom x y z
H1 -1.501 -5.327 3.597
H2 -3.630 0.216 0.191
H3 3.033 3.181 -0.288
H4 1.482 -3.290 -4.234
O5 -1.517 -5.411 -1.164
O6 0.352 0.215 -5.188
H7 -0.296 -2.237 3.758
H8 2.654 5.789 1.808
C9 0.082 -1.183 -0.887
H10 1.886 -0.745 0.037
H11 0.895 5.690 -1.069
S12 -0.787 3.023 2.133
N13 -0.820 -3.774 2.746
C14 1.709 4.571 0.451
C15 -1.799 0.953 -0.391
H16 -2.048 2.110 -2.078
O17 0.468 1.374 4.052
C18 -0.827 -3.691 0.203
C19 0.670 -1.464 -3.677

Bonds of each atom but hydrogen, with their lengths:
O5: C18 2.303
O6: C19 2.281
C9: H10 2.074, C15 2.889, C18 2.882, C19 2.865
S12: C14 3.385, C15 3.418, O17 2.824
N13: H1 1.897, H7 1.913, C18 2.544
C14: H3 2.057, H8 2.054, H11 2.056, S12 3.385
C15: H2 2.058, C9 2.889, S12 3.418, H16 2.061
O17: S12 2.824
C18: O5 2.303, C9 2.882, N13 2.544
C19: H4 2.075, O6 2.281, C9 2.865

Double bonds: O5=C18, O6=C19, S12=O17

SMILES: C[S@](=O)C[C@H](C=O)C(N)=O

Atoms in the order of the SMILES: C14, S12, O17, C15, C9, C19, O6, C18, N13, O5

atom x y z
H1 3.637 -4.631 0.560
H2 8.169 -0.217 5.295
C3 6.365 0.469 4.633
H4 -5.802 5.103 -2.912
C5 0.439 -4.287 2.884
H6 -1.992 3.482 -1.973
H7 -0.847 -3.043 3.875
H8 -8.520 3.182 -3.161
C9 5.660 -0.022 1.929
H10 -5.440 -1.814 -5.052
H11 -6.343 3.335 -5.705
C12 2.946 -0.616 1.318
H13 8.139 3.360 2.141
S14 2.371 0.461 -1.929
H15 1.702 0.474 2.554
H16 -8.128 -1.227 -3.126
H17 0.097 -6.296 3.009
H18 -5.400 -2.622 -1.801
H19 -1.315 -2.251 -2.638
C20 -6.075 -1.238 -3.164
C21 -6.525 3.323 -3.641
C22 2.376 -3.363 1.565
C23 -2.589 1.546 -2.263
N24 -5.162 1.245 -2.491
C25 -0.830 -0.293 -2.320
H26 4.860 0.403 6.011
H27 4.829 3.959 2.866
H28 7.030 -1.019 0.784
C29 6.348 2.600 2.751

Bonds of each atom but hydrogen, with their lengths:
C3: H2 2.040, C9 2.837, H26 2.042, C29 2.843
C5: H7 2.045, H17 2.042, C22 2.519
C9: C3 2.837, C12 2.845, H28 2.045, C29 2.833
C12: C9 2.845, S14 3.469, H15 2.065, C22 2.816
S14: C12 3.469, C25 3.312
C20: H10 2.074, H16 2.053, H18 2.056, N24 2.730
C21: H4 2.055, H8 2.057, H11 2.072, N24 2.738
C22: H1 2.051, C5 2.519, C12 2.816
C23: H6 2.047, N24 2.601, C25 2.545
N24: C20 2.730, C21 2.738, C23 2.601
C25: S14 3.312, H19 2.042, C23 2.545
C29: C3 2.843, C9 2.833, H13 2.039, H27 2.041

Double bonds: C5=C22, C23=C25

SMILES: C=C[C@H](S/C=C/N(C)C)C1CC1

Atoms in the order of the SMILES: C5, C22, C12, S14, C25, C23, N24, C20, C21, C9, C3, C29

atom x y z
C1 2.058 4.694 -1.754
F2 1.208 8.604 0.190
C3 3.275 0.466 -2.863
F4 2.519 8.681 -3.656
C5 -1.230 -4.142 -0.581
H6 5.826 3.621 -2.795
H7 -0.644 -6.215 5.956
O8 -2.990 -1.171 4.419
C9 -0.412 3.888 -1.359
O10 -5.238 -4.191 6.368
S11 0.802 -4.708 2.026
C12 -3.291 -3.348 4.962
C13 0.117 -3.103 -2.879
H14 4.715 -0.868 -3.432
C15 3.907 2.989 -2.506
C16 0.804 -0.360 -2.489
C17 2.722 7.431 -1.456
H18 -2.758 -7.062 3.518
C19 -1.033 1.369 -1.726
H20 -6.254 -2.729 6.773
H21 1.818 -4.208 -3.242
O22 -3.480 -4.487 -0.478
F23 5.099 7.748 -0.657
H24 -1.835 5.218 -0.750
C25 -1.595 -5.538 4.260
H26 -2.944 0.734 -1.383
H27 -1.169 -3.319 -4.472

Bonds of each atom but hydrogen, with their lengths:
C1: C9 2.628, C15 2.625, C17 2.832
F2: C17 2.525
C3: H14 2.044, C15 2.625, C16 2.632
F4: C17 2.538
C5: S11 3.353, C13 2.859, O22 2.279
O8: C12 2.264
C9: C1 2.628, C19 2.620, H24 2.041
O10: C12 2.545, H20 1.826
S11: C5 3.353, C25 3.380
C12: O8 2.264, O10 2.545, C25 2.858
C13: C5 2.859, C16 2.854, H21 2.061, H27 2.059
C15: C1 2.625, C3 2.625, H6 2.041
C16: C3 2.632, C13 2.854, C19 2.636
C17: C1 2.832, F2 2.525, F4 2.538, F23 2.528
C19: C9 2.620, C16 2.636, H26 2.043
O22: C5 2.279
F23: C17 2.528
C25: H7 2.059, S11 3.380, C12 2.858, H18 2.056

Double bonds: C5=O22, O8=C12
Aromatic bonds: C1:C9, C1:C15, C3:C15, C3:C16, C9:C19, C16:C19

SMILES: O=C(O)CSC(=O)Cc1ccc(C(F)(F)F)cc1

Atoms in the order of the SMILES: O8, C12, O10, C25, S11, C5, O22, C13, C16, C19, C9, C1, C17, F2, F4, F23, C15, C3

atom x y z
H1 -2.392 0.136 6.230
C2 -0.001 -0.156 2.828
C3 1.059 1.340 0.658
O4 6.192 -0.879 -2.853
H5 0.428 -2.849 -4.493
H6 -0.345 2.728 0.047
H7 -2.982 2.565 3.819
H8 1.291 -1.479 3.714
H9 -1.503 -2.786 -1.779
C10 -2.148 0.760 4.301
C11 1.725 -0.333 -1.553
O12 -2.479 -1.169 2.433
C13 -2.015 0.239 -4.232
C14 -0.351 -1.628 -3.031
H15 2.720 2.379 1.294
C16 4.091 -0.621 -2.254
N17 -3.299 1.759 -5.131

Bonds of each atom but hydrogen, with their lengths:
C2: C3 2.841, H8 2.051, C10 2.760, O12 2.706
C3: C2 2.841, H6 2.067, C11 2.851, H15 2.060
O4: C16 2.200
C10: H1 2.042, C2 2.760, H7 2.046, O12 2.706
C11: C3 2.851, C14 2.859, C16 2.484
O12: C2 2.706, C10 2.706
C13: C14 2.774, N17 2.183
C14: H5 2.058, H9 2.058, C11 2.859, C13 2.774
C16: O4 2.200, C11 2.484
N17: C13 2.183

Double bonds: O4=C16, C11=C16
Triple bond: C13#N17

SMILES: N#CCC(=C=O)C[C@H]1CO1

Atoms in the order of the SMILES: N17, C13, C14, C11, C16, O4, C3, C2, C10, O12

atom x y z
H1 0.497 2.472 -1.115
H2 5.762 5.220 5.679
C3 0.870 -1.257 1.966
C4 -2.267 0.084 -3.064
C5 3.386 -1.442 1.195
H6 7.939 3.842 3.870
N7 -5.334 -2.930 3.328
C8 -3.039 -0.325 -5.824
C9 -1.507 -2.540 -2.062
H10 0.249 -3.110 -2.986
H11 -4.019 1.717 0.292
H12 -0.614 3.681 -4.013
H13 -1.497 -1.166 -6.905
H14 7.151 -0.001 1.543
C15 4.559 2.028 3.923
H16 3.919 -2.866 -0.172
N17 6.408 3.580 4.965
C18 -4.508 1.221 -1.645
C19 0.235 0.560 3.754
H20 -4.672 -1.573 -5.955
H21 -2.944 -3.911 -2.630
H22 -3.530 1.474 -6.701
C23 -3.471 -2.918 2.183
C24 -0.063 1.956 -3.025
H25 1.586 1.173 -3.986
H26 0.271 -5.946 2.559
O27 -0.177 -5.562 0.840
C28 5.206 0.173 2.153
H29 -1.695 0.724 4.410
H30 -6.108 -0.075 -1.588
C31 2.052 2.192 4.719
C32 -1.052 -3.012 0.771
H33 -5.116 2.948 -2.596
H34 1.522 3.590 6.114

Bonds of each atom but hydrogen, with their lengths:
C3: C5 2.638, C19 2.627, C32 2.864
C4: C8 2.895, C9 2.910, C18 2.886, C24 2.892
C5: C3 2.638, H16 2.045, C28 2.615
N7: C23 2.187
C8: C4 2.895, H13 2.062, H20 2.059, H22 2.061
C9: C4 2.910, H10 2.065, H21 2.066, C32 2.908
C15: N17 2.629, C28 2.644, C31 2.635
N17: H2 1.902, H6 1.900, C15 2.629
C18: C4 2.886, H11 2.058, H30 2.060, H33 2.063
C19: C3 2.627, H29 2.045, C31 2.626
C23: N7 2.187, C32 2.803
C24: H1 2.056, C4 2.892, H12 2.063, H25 2.063
O27: H26 1.817, C32 2.697
C28: C5 2.615, H14 2.046, C15 2.644
C31: C15 2.635, C19 2.626, H34 2.045
C32: C3 2.864, C9 2.908, C23 2.803, O27 2.697

Triple bond: N7#C23
Aromatic bonds: C3:C5, C3:C19, C5:C28, C15:C28, C15:C31, C19:C31

SMILES: CC(C)(C)C[C@](O)(C#N)c1ccc(N)cc1

Atoms in the order of the SMILES: C24, C4, C18, C8, C9, C32, O27, C23, N7, C3, C5, C28, C15, N17, C31, C19